Calculated conformers (isolated molecules, atoms numbered as in the SMILES, hydrogens last, machine-learned potential, ±0.004 eV)

**CO/C=[N+](/C)[O-]**

conformer: shape, energy above the lowest (eV)
1: C1-O2-C3-N4 42°, 0.000
2: C1-O2-C3-N4 -173°, 0.092

**COc1ccc(/C=[N+](/C)[O-])cc1**

1: C1-O2-C3-C4 -180°; C5-C6-C7-N8 -180°, 0.000
2: C1-O2-C3-C4 179°; C5-C6-C7-N8 -1°, 0.017

**COc1ccc(/C=[N+](\C)[O-])cc1**

1: C1-O2-C3-C4 -1°; C5-C6-C7-N8 142°, 0.000
2: C1-O2-C3-C4 -1°; C5-C6-C7-N8 -42°, 0.002